## Electron affinities of radicals (calculated, isolated molecules, 298.15 K, ±0.02 eV)

| radical | anion | electron affinity (eV) |
| --- | --- | --- |
| [CH2]S(=O)(=O)C1COc2csnc21 | [CH2-]S(=O)(=O)C1COc2csnc21 | 2.613 |
| CS(=O)(=O)[C]1COc2csnc21 | CS(=O)(=O)[C-]1COc2csnc21 | 2.482 |